Isomers, calculated (gas phase, 298.15 K, ±0.2 kcal/mol)

**C7H14N2O2S**

| isomer | enthalpy above the lowest of these (kcal/mol) |
| --- | --- |
| CO[C@@H]1N[C@@H](NC(C)=O)CCS1 | 3.5 |
| CO[C@@H]1N[C@H](NC(C)=O)CCS1 | 0.0 |

**C11H12O**

| isomer | enthalpy above the lowest of these (kcal/mol) |
| --- | --- |
| CC(=O)[C@@H]1C[C@@H]1c1ccccc1 | 2.4 |
| CC(=O)[C@@H]1C[C@H]1c1ccccc1 | 0.0 |

**C10H10F3N**

| isomer | enthalpy above the lowest of these (kcal/mol) |
| --- | --- |
| NC/C=C\c1cccc(C(F)(F)F)c1 | 2.0 |
| NC/C=C/c1cccc(C(F)(F)F)c1 | 0.0 |

**C8H11NO**

| isomer | enthalpy above the lowest of these (kcal/mol) |
| --- | --- |
| N#C/C=C(/CCO)C1CC1 | 1.9 |
| N#C/C=C(\CCO)C1CC1 | 0.0 |

**C11H17F3N2**

| isomer | enthalpy above the lowest of these (kcal/mol) |
| --- | --- |
| CC(C)N1CCCC[C@@H](C#N)[C@H]1C(F)(F)F | 1.1 |
| CC(C)N1CCCC[C@@H](C#N)[C@@H]1C(F)(F)F | 0.0 |

**C6H10OS**

| isomer | enthalpy above the lowest of these (kcal/mol) |
| --- | --- |
| C1C[C@@H]2OCS[C@H]2C1 | 10.6 |
| C1C[C@@H]2OCS[C@@H]2C1 | 0.0 |